# Calculated bond lengths and angles (gas phase, atoms numbered as in the SMILES, hydrogens last)

## CN(C)C/C=N\CC#N

| bond | length (Å) |
| --- | --- |
| C1-N2 | 1.452 |
| N2-C3 | 1.453 |
| N2-C4 | 1.450 |
| C4-C5 | 1.504 |
| C5=N6 | 1.272 |
| N6-C7 | 1.464 |
| C7-C8 | 1.468 |
| C8#N9 | 1.156 |

| angle | value (degrees) |
| --- | --- |
| C1-N2-C3 | 110.2 |
| C1-N2-C4 | 110.5 |
| C3-N2-C4 | 110.4 |
| N2-C4-C5 | 110.4 |
| C4-C5-N6 | 129.0 |
| C5-N6-C7 | 118.0 |
| N6-C7-C8 | 112.9 |
| C7-C8-N9 | 177.9 |

## CN(C)C/C=N\CC(C)(C)C

| bond | length (Å) |
| --- | --- |
| C1-N2 | 1.451 |
| N2-C3 | 1.453 |
| N2-C4 | 1.451 |
| C4-C5 | 1.506 |
| C5=N6 | 1.270 |
| N6-C7 | 1.458 |
| C7-C8 | 1.529 |
| C8-C9 | 1.525 |
| C8-C10 | 1.525 |
| C8-C11 | 1.525 |

| angle | value (degrees) |
| --- | --- |
| C1-N2-C3 | 110.0 |
| C1-N2-C4 | 110.6 |
| C3-N2-C4 | 110.2 |
| N2-C4-C5 | 111.1 |
| C4-C5-N6 | 127.3 |
| C5-N6-C7 | 118.2 |
| N6-C7-C8 | 111.6 |
| C7-C8-C9 | 109.6 |
| C7-C8-C10 | 109.5 |
| C7-C8-C11 | 108.2 |
| C9-C8-C10 | 109.9 |
| C9-C8-C11 | 109.8 |
| C10-C8-C11 | 109.8 |

## CN(C)C/C=N\CC(F)(F)F

| bond | length (Å) |
| --- | --- |
| C1-N2 | 1.454 |
| N2-C3 | 1.452 |
| N2-C4 | 1.450 |
| C4-C5 | 1.505 |
| C5=N6 | 1.270 |
| N6-C7 | 1.448 |
| C7-C8 | 1.509 |
| C8-F9 | 1.332 |
| C8-F10 | 1.333 |
| C8-F11 | 1.342 |

| angle | value (degrees) |
| --- | --- |
| C1-N2-C3 | 110.1 |
| C1-N2-C4 | 110.2 |
| C3-N2-C4 | 110.5 |
| N2-C4-C5 | 110.8 |
| C4-C5-N6 | 127.8 |
| C5-N6-C7 | 117.8 |
| N6-C7-C8 | 109.5 |
| C7-C8-F9 | 112.2 |
| C7-C8-F10 | 112.1 |
| C7-C8-F11 | 109.7 |
| F9-C8-F10 | 107.8 |
| F9-C8-F11 | 107.4 |
| F10-C8-F11 | 107.4 |

## CN(C)C/C=N\CCN

| bond | length (Å) |
| --- | --- |
| C1-N2 | 1.451 |
| N2-C3 | 1.453 |
| N2-C4 | 1.451 |
| C4-C5 | 1.506 |
| C5=N6 | 1.270 |
| N6-C7 | 1.461 |
| C7-C8 | 1.513 |
| C8-N9 | 1.459 |

| angle | value (degrees) |
| --- | --- |
| C1-N2-C3 | 109.9 |
| C1-N2-C4 | 110.5 |
| C3-N2-C4 | 110.3 |
| N2-C4-C5 | 111.2 |
| C4-C5-N6 | 126.9 |
| C5-N6-C7 | 118.0 |
| N6-C7-C8 | 109.2 |
| C7-C8-N9 | 108.9 |

## CN(C)C/C=N/CCl

| bond | length (Å) |
| --- | --- |
| C1-N2 | 1.455 |
| N2-C3 | 1.452 |
| N2-C4 | 1.453 |
| C4-C5 | 1.495 |
| C5=N6 | 1.270 |
| N6-C7 | 1.439 |
| C7-Cl8 | 1.785 |

| angle | value (degrees) |
| --- | --- |
| C1-N2-C3 | 110.2 |
| C1-N2-C4 | 110.5 |
| C3-N2-C4 | 110.5 |
| N2-C4-C5 | 110.4 |
| C4-C5-N6 | 121.7 |
| C5-N6-C7 | 115.6 |
| N6-C7-Cl8 | 109.4 |

## CN(C)C/C=N/CO

| bond | length (Å) |
| --- | --- |
| C1-N2 | 1.451 |
| N2-C3 | 1.454 |
| N2-C4 | 1.453 |
| C4-C5 | 1.496 |
| C5=N6 | 1.268 |
| N6-C7 | 1.448 |
| C7-O8 | 1.404 |

| angle | value (degrees) |
| --- | --- |
| C1-N2-C3 | 110.2 |
| C1-N2-C4 | 110.5 |
| C3-N2-C4 | 110.6 |
| N2-C4-C5 | 110.8 |
| C4-C5-N6 | 122.1 |
| C5-N6-C7 | 117.0 |
| N6-C7-O8 | 110.1 |